Reaction energies (computed, isolated molecules, 298.15 K, ±3 kJ/mol)

reaction	heat of reaction (kJ/mol)	Gibbs energy of reaction (kJ/mol)
CC(=O)C(=O)CC(=O)c1cccs1 + CN → CN=C(CC(=O)c1cccs1)C(C)=O + O	-23	-14
CC(=O)C(=O)CC(=O)c1cccs1 + C#N → CC(=O)C(=O)CC(O)(C#N)c1cccs1	-21	27